## Proton affinities of CNC(=O)OCC(C)=O (computed, gas phase, 298.15 K, ±2 kJ/mol)

ion formed	atom	proton affinity (kJ/mol)
CNC(=[OH+])OCC(C)=O	O	895